Computed geometry (gas phase, Å, at the energy minimum):

24
C10H10BFO2
C 3.9821 0.6503 1.9866
C -0.6944 -0.1536 -0.0841
H -5.6598 -0.8927 -0.4775
H 2.9634 0.9948 -1.1961
C -3.0610 -0.5416 -0.6890
H -1.5291 -0.1983 -2.0806
C 4.0565 0.9524 0.6410
H 0.7567 0.2510 -1.5254
B -4.1881 -0.6811 -1.7474
O -5.5056 -0.8669 -1.4210
H -0.9420 -0.2685 0.9654
H 4.9803 1.3234 0.2232
C 2.9231 0.7635 -0.1401
C 1.7014 -0.0119 1.7764
O -3.8692 -0.6166 -3.0707
H 0.7995 -0.4003 2.2273
C 0.5668 0.1219 -0.4646
C -1.7796 -0.2980 -1.0289
H -4.6468 -0.7088 -3.6249
H -3.2869 -0.6338 0.3712
F 5.0694 0.8239 2.7544
C 2.8227 0.1677 2.5711
H 2.8128 -0.0647 3.6254
C 1.7279 0.2877 0.4082
SMILES: OB(O)/C=C/C=C/c1ccc(F)cc1

24
C10H10BFO2
H -2.8319 -0.1905 2.3355
C -1.5437 -2.3153 -0.6201
H 2.2910 1.5409 -3.6199
H 2.9698 2.1172 0.5094
C -2.8739 -2.3444 -0.2443
H -0.4548 0.2303 2.9782
B 2.7398 1.8998 -1.7733
C -0.2299 0.1710 1.9193
C -3.3581 -1.5931 0.8113
H -1.2035 -2.9357 -1.4356
C -2.4711 -0.7809 1.5039
H -4.4021 -1.6538 1.0798
C 2.3396 1.7189 -0.2832
O 3.8640 2.5736 -2.1708
C 0.8079 0.9029 1.4679
C -0.6712 -1.4920 0.0806
H 4.3719 2.9218 -1.4389
C -1.1216 -0.6997 1.1422
F -3.7210 -3.1420 -0.9149
H 1.3820 1.4603 2.1997
O 1.9457 1.3649 -2.7425
C 1.2192 1.0672 0.0868
H 0.3763 -1.4896 -0.1831
H 0.5755 0.6683 -0.6880
SMILES: OB(O)/C=C/C=C\c1ccc(F)cc1

24
C10H10BFO2
O 0.0707 3.7457 -3.6224
H 2.6006 -0.9668 2.7190
H -0.1015 -4.2540 2.4185
C 0.2042 0.8101 -1.1744
H -1.9320 1.1383 -1.0385
H 0.9845 3.5945 -3.8603
C -1.3872 -0.2913 0.3821
F 2.1790 -3.4411 3.3101
C -0.7446 -2.4257 1.4624
C 1.3272 -2.6767 2.6073
H 0.9797 0.1180 -0.8656
C 0.7826 -0.5788 1.6167
C 1.6681 -1.3629 2.3461
C 0.1307 -3.2264 2.1829
H 1.0212 0.4587 1.4318
C -1.1117 0.5864 -0.6034
B -0.3960 2.8706 -2.6766
H -2.1108 3.7462 -2.7615
H -1.6858 -2.8385 1.1248
O -1.6953 3.0199 -2.2909
H -2.4294 -0.4383 0.6420
C 0.5212 1.7644 -2.0770
C -0.4277 -1.0997 1.1485
H 1.5523 1.7474 -2.4216
SMILES: OB(O)/C=C\C=C/c1ccc(F)cc1

21
C8H9BO2S
B -1.2388 -2.6730 -2.0719
H -1.2508 1.5192 -1.7547
H -2.3406 -2.8583 -3.6738
H -0.5808 -4.3003 -1.2602
C 1.9274 1.9375 3.0584
O -1.8704 -3.4033 -3.0438
O -0.5410 -3.3525 -1.1197
C 1.9882 0.5734 3.0156
S 1.1383 -0.0598 1.6731
C -0.6606 -0.4191 -1.0442
C 0.6755 1.5127 1.1292
H -0.2698 2.8905 -0.1636
H 2.4859 -0.0929 3.6994
H 1.0068 3.5257 1.8250
C -0.1219 1.8236 -0.0401
C 1.1791 2.4712 1.9817
H 2.3973 2.5320 3.8257
H -1.8335 -0.5552 -2.7622
H -0.1124 -0.9746 -0.2937
C -0.6931 1.0247 -0.9678
C -1.2848 -1.1215 -2.0124
SMILES: OB(O)/C=C/C=C\c1cccs1

21
C8H9BO2S
C 0.0978 1.7851 0.8275
H 1.3212 -1.4500 0.5106
C -0.4206 4.0063 1.3527
C 0.6650 -0.6377 0.2346
H -0.8901 -0.0838 -1.1713
H 1.5559 -4.4880 -0.1630
C -0.4574 -2.1062 -1.4328
H -0.7465 -4.4481 -2.5070
C 0.8095 0.5242 0.9108
H -2.1495 4.3985 0.0468
C -0.2802 -0.9098 -0.8266
S -1.2641 2.1417 -0.1751
H -1.2108 -2.1145 -2.2167
O 1.2294 -3.5861 -0.1990
O -0.0629 -4.5904 -1.8533
H -0.3204 4.9569 1.8521
C -1.3813 3.7419 0.4187
C 0.4193 2.8899 1.5856
H 1.2395 2.8832 2.2881
B 0.2597 -3.4592 -1.1494
H 1.5864 0.5459 1.6668
SMILES: OB(O)/C=C\C=C/c1cccs1

23
C9H10BNO2
H 1.3833 -1.5896 3.1634
B 0.0963 2.0180 -2.9885
C 0.8438 0.7570 -2.4695
H -1.1728 3.4190 -2.5798
O -0.7740 2.6556 -2.1576
C 0.1082 -1.1557 1.4793
H 0.8872 2.0288 -4.7777
H -0.0243 0.8047 -0.5664
H 1.8045 -2.2913 0.7660
H -0.3569 -1.0524 4.8351
C -0.5755 -0.9721 3.7782
N -1.8134 -0.5796 3.4641
C 0.6579 0.2793 -1.2233
O 0.2636 2.5250 -4.2487
C 0.4007 -1.2738 2.8399
C 1.3502 -0.8842 -0.7019
C 1.1376 -1.4844 0.4852
C -2.0967 -0.4894 2.1625
H -3.1062 -0.1861 1.9164
H -1.5051 -0.7043 0.1156
H 2.1443 -1.2791 -1.3258
C -1.1902 -0.7656 1.1468
H 1.5373 0.2201 -3.1133
SMILES: OB(O)/C=C/C=C\c1ccncc1